**Conformers (calculated, gas phase, atoms numbered as in the SMILES, hydrogens last, machine-learned potential, ±0.004 eV)**

CC(=O)N[C@](Cl)(Cc1nnon1)c1cccc(OCN)n1

conformer: shape | ΔE (eV)
1: C1-C2-N4-C5 174°; C2-N4-C5-Cl6 69°; N4-C5-C7-C8 -65°; C5-C7-C8-N9 -96°; N4-C5-C13-C14 -167°; hydrogen bond N4-H···N21 2.07 Å | 0.000
2: C1-C2-N4-C5 172°; C2-N4-C5-Cl6 -74°; N4-C5-C7-C8 60°; C5-C7-C8-N9 112°; N4-C5-C13-C14 -137°; hydrogen bond N4-H···N12 2.19 Å | 0.091
3: C1-C2-N4-C5 -179°; C2-N4-C5-Cl6 -168°; N4-C5-C7-C8 -56°; C5-C7-C8-N9 -85°; N4-C5-C13-C14 -31°; hydrogen bond N20-H···N9 2.25 Å | 0.120
4: C1-C2-N4-C5 -174°; C2-N4-C5-Cl6 68°; N4-C5-C7-C8 -63°; C5-C7-C8-N9 -97°; N4-C5-C13-C14 15° | 0.146
5: C1-C2-N4-C5 -167°; C2-N4-C5-Cl6 174°; N4-C5-C7-C8 54°; C5-C7-C8-N9 -68°; N4-C5-C13-C14 -26° | 0.148

CC(=O)NC(F)(F)[C@]1(Cl)OC[C@]2(Cl)COCC[C@@]21Br

1: C1-C2-N4-C5 16°; C2-N4-C5-F6 -60°; N4-C5-C8-Cl9 -69°; C11 on C12 axial; Cl13 on C12 equatorial; Br19 on C18 axial; C8 on C18 equatorial | 0.000
2: C1-C2-N4-C5 -169°; C2-N4-C5-F6 58°; N4-C5-C8-Cl9 -68°; C11 on C12 axial; Cl13 on C12 equatorial; Br19 on C18 axial; C8 on C18 equatorial | 0.049
3: C1-C2-N4-C5 174°; C2-N4-C5-F6 -61°; N4-C5-C8-Cl9 50°; C11 on C12 axial; Cl13 on C12 equatorial; Br19 on C18 axial; C8 on C18 equatorial | 0.061
4: C1-C2-N4-C5 -19°; C2-N4-C5-F6 -58°; N4-C5-C8-Cl9 155°; C11 on C12 axial; Cl13 on C12 equatorial; Br19 on C18 axial; C8 on C18 equatorial | 0.089
5: C1-C2-N4-C5 -22°; C2-N4-C5-F6 30°; N4-C5-C8-Cl9 55°; C11 on C12 axial; Cl13 on C12 equatorial; Br19 on C18 axial; C8 on C18 equatorial | 0.103

CC(=O)NC(F)(F)[C@]1(Cl)OC[C@@]2(Cl)COCC[C@@]21Br

1: C1-C2-N4-C5 17°; C2-N4-C5-F6 62°; N4-C5-C8-Cl9 -59°; C11 on C12 equatorial; Cl13 on C12 axial; Br19 on C18 axial; C8 on C18 equatorial | 0.000
2: C1-C2-N4-C5 178°; C2-N4-C5-F6 59°; N4-C5-C8-Cl9 64°; C11 on C12 equatorial; Cl13 on C12 axial; Br19 on C18 axial; C8 on C18 equatorial | 0.002
3: C1-C2-N4-C5 -20°; C2-N4-C5-F6 140°; N4-C5-C8-Cl9 66°; C11 on C12 equatorial; Cl13 on C12 axial; Br19 on C18 axial; C8 on C18 equatorial | 0.036
4: C1-C2-N4-C5 166°; C2-N4-C5-F6 142°; N4-C5-C8-Cl9 64°; C11 on C12 equatorial; Cl13 on C12 axial; Br19 on C18 axial; C8 on C18 equatorial | 0.099
5: C1-C2-N4-C5 23°; C2-N4-C5-F6 -161°; N4-C5-C8-Cl9 59° | 0.132

CC(=O)NC(F)(F)[C@H]1[C@H](Cl)CCC[C@@H]1C(N)=O

1: C1-C2-N4-C5 -173°; C2-N4-C5-F6 48°; N4-C5-C8-C9 -38°; C13-C14-C15-N16 118°; C14-C15-N16-H31 28°; C5 on C8 equatorial; Cl10 on C9 equatorial; C15 on C14 equatorial; hydrogen bond N16-H···O3 2.19 Å | 0.000
2: C1-C2-N4-C5 175°; C2-N4-C5-F6 -56°; N4-C5-C8-C9 76°; C13-C14-C15-N16 100°; C14-C15-N16-H31 174°; C5 on C8 equatorial; Cl10 on C9 equatorial; C15 on C14 equatorial | 0.106
3: C1-C2-N4-C5 173°; C2-N4-C5-F6 -179°; N4-C5-C8-C9 -180°; C13-C14-C15-N16 -58°; C14-C15-N16-H31 -16° | 0.141
4: C1-C2-N4-C5 -167°; C2-N4-C5-F6 77°; N4-C5-C8-C9 -178°; C13-C14-C15-N16 -175°; C14-C15-N16-H31 -8°; hydrogen bond N16-H···O3 1.97 Å | 0.142
5: C1-C2-N4-C5 172°; C2-N4-C5-F6 -60°; N4-C5-C8-C9 70°; C13-C14-C15-N16 176°; C14-C15-N16-H31 8°; C5 on C8 axial; Cl10 on C9 axial; C15 on C14 axial | 0.143

CC(=O)NC(F)(F)[C@H]1[C@@H](Cl)CCC[C@H]1C(N)=O

1: C1-C2-N4-C5 -173°; C2-N4-C5-F6 -68°; N4-C5-C8-C9 84°; C13-C14-C15-N16 164°; C14-C15-N16-H31 -178°; C5 on C8 axial; Cl10 on C9 equatorial; C15 on C14 equatorial; hydrogen bond N16-H···O3 1.99 Å | 0.000
2: C1-C2-N4-C5 14°; C2-N4-C5-F6 -61°; N4-C5-C8-C9 -62°; C13-C14-C15-N16 -167°; C14-C15-N16-H31 -19°; C5 on C8 equatorial; Cl10 on C9 axial; C15 on C14 axial | 0.133
3: C1-C2-N4-C5 168°; C2-N4-C5-F6 -174°; N4-C5-C8-C9 173°; C13-C14-C15-N16 40°; C14-C15-N16-H31 172°; hydrogen bond N4-H···O17 2.19 Å | 0.170
4: C1-C2-N4-C5 168°; C2-N4-C5-F6 41°; N4-C5-C8-C9 -76°; C13-C14-C15-N16 -87°; C14-C15-N16-H31 -36°; C5 on C8 equatorial; Cl10 on C9 axial; C15 on C14 axial | 0.235
5: C1-C2-N4-C5 22°; C2-N4-C5-F6 -50°; N4-C5-C8-C9 -167°; C13-C14-C15-N16 4°; C14-C15-N16-H31 174°; C5 on C8 equatorial; Cl10 on C9 axial; C15 on C14 axial; hydrogen bond N4-H···O17 1.98 Å | 0.262

CC(=O)NC(F)(F)[C@H]1CCCCO1

1: C1-C2-N4-C5 17°; C2-N4-C5-F6 -60°; N4-C5-C8-C9 -170°; C5 on C8 equatorial | 0.000
2: C1-C2-N4-C5 -18°; C2-N4-C5-F6 -57°; N4-C5-C8-C9 -72°; C5 on C8 equatorial | 0.007
3: C1-C2-N4-C5 173°; C2-N4-C5-F6 76°; N4-C5-C8-C9 -171°; C5 on C8 equatorial | 0.044
4: C1-C2-N4-C5 -167°; C2-N4-C5-F6 -61°; N4-C5-C8-C9 -169°; C5 on C8 equatorial | 0.081
5: C1-C2-N4-C5 166°; C2-N4-C5-F6 173°; N4-C5-C8-C9 51°; C5 on C8 equatorial | 0.104